## Electron affinities of radicals (calculated, isolated molecules, 298.15 K, from a machine-learned potential, ±0.6 kcal/mol)

radical,anion,electron affinity (kcal/mol)
[O]B(O)c1ccc(-c2ccc(C(F)(F)F)cc2)s1,[O-]B(O)c1ccc(-c2ccc(C(F)(F)F)cc2)s1,86.1
[O]C(=O)N1CCOC(c2ccccc2)C1,O=C([O-])N1CCOC(c2ccccc2)C1,82.9